## Conformers, computed (gas phase, atoms numbered as in the SMILES, hydrogens last, ±0.1 kcal/mol)

### C[Si](C)(C)[C@H]1CCSS[C@@](S)(S(C)(=O)=O)C1

{"conformer": "1", "shape": "C1-Si2-C5-C6 57°; S9-C10-S11-H31 163°; S9-C10-S12-C13 -51°", "relative_energy_kcal_per_mol": 0.00}
{"conformer": "2", "shape": "C1-Si2-C5-C6 -65°; S9-C10-S11-H31 65°; S9-C10-S12-C13 52°", "relative_energy_kcal_per_mol": 0.36}
{"conformer": "3", "shape": "C1-Si2-C5-C6 57°; S9-C10-S11-H31 61°; S9-C10-S12-C13 -180°", "relative_energy_kcal_per_mol": 1.39}
{"conformer": "4", "shape": "C1-Si2-C5-C6 57°; S9-C10-S11-H31 -31°; S9-C10-S12-C13 -51°", "relative_energy_kcal_per_mol": 1.70}
{"conformer": "5", "shape": "C1-Si2-C5-C6 176°; S9-C10-S11-H31 161°; S9-C10-S12-C13 63°", "relative_energy_kcal_per_mol": 2.00}

### C[Si](C)(C)[C@H]1CCSc2ncn([Si](C)(C)C)c21

{"conformer": "1", "shape": "C1-Si2-C5-C6 25°; C11-N12-Si13-C14 82°", "relative_energy_kcal_per_mol": 0.00}
{"conformer": "2", "shape": "C1-Si2-C5-C6 -156°; C11-N12-Si13-C14 -95°", "relative_energy_kcal_per_mol": 0.80}
{"conformer": "3", "shape": "C1-Si2-C5-C6 -165°; C11-N12-Si13-C14 -49°", "relative_energy_kcal_per_mol": 0.99}

### C[Si](C)(C)[C@H]1CCc2cc(F)cc(C(=O)NC3CCC3)c2CC1

{"conformer": "1", "shape": "C1-Si2-C5-C6 175°; C12-C13-C14-O15 -127°; C13-C14-N16-C17 -177°; C14-N16-C17-C18 128°", "relative_energy_kcal_per_mol": 0.00}
{"conformer": "2", "shape": "C1-Si2-C5-C6 56°; C12-C13-C14-O15 -126°; C13-C14-N16-C17 -179°; C14-N16-C17-C18 148°", "relative_energy_kcal_per_mol": 0.00}
{"conformer": "3", "shape": "C1-Si2-C5-C6 -64°; C12-C13-C14-O15 -126°; C13-C14-N16-C17 180°; C14-N16-C17-C18 159°", "relative_energy_kcal_per_mol": 0.04}
{"conformer": "4", "shape": "C1-Si2-C5-C6 175°; C12-C13-C14-O15 -131°; C13-C14-N16-C17 179°; C14-N16-C17-C18 -98°", "relative_energy_kcal_per_mol": 0.68}
{"conformer": "5", "shape": "C1-Si2-C5-C6 61°; C12-C13-C14-O15 -125°; C13-C14-N16-C17 -179°; C14-N16-C17-C18 -116°", "relative_energy_kcal_per_mol": 3.67}

### C[Si](C)(C)[C@H]1CCc2ccc([N+](=O)[O-])c(C(F)F)c21

{"conformer": "1", "shape": "C1-Si2-C5-C6 -49°; C10-C11-N12-O13 -37°; C11-C15-C16-F17 -166°", "relative_energy_kcal_per_mol": 0.00}
{"conformer": "2", "shape": "C1-Si2-C5-C6 132°; C10-C11-N12-O13 -34°; C11-C15-C16-F17 107°", "relative_energy_kcal_per_mol": 0.34}
{"conformer": "3", "shape": "C1-Si2-C5-C6 -167°; C10-C11-N12-O13 40°; C11-C15-C16-F17 179°", "relative_energy_kcal_per_mol": 0.62}
{"conformer": "4", "shape": "C1-Si2-C5-C6 154°; C10-C11-N12-O13 36°; C11-C15-C16-F17 66°", "relative_energy_kcal_per_mol": 1.32}
{"conformer": "5", "shape": "C1-Si2-C5-C6 65°; C10-C11-N12-O13 -29°; C11-C15-C16-F17 -147°", "relative_energy_kcal_per_mol": 1.64}